## Computed effects of one substituent (isolated molecules, 298.15 K, ±0.6 kcal/mol)

### Addition of bromine to the C=C bond with BrBr

substituent: molecule; product; reaction enthalpy (kcal/mol)
- H: CC(=O)NC1C=CCC1; CC(=O)NC1CCC(Br)C1Br; -29.1
- chloromethyl: CC(=O)NC1CCC=C1CCl; CC(=O)NC1CCC(Br)C1(Br)CCl; -27.7
- amino: CC(=O)NC1CCC=C1N; CC(=O)NC1CCC(Br)C1(N)Br; -27.5
- cyanomethyl: CC(=O)NC1CCC=C1CC#N; CC(=O)NC1CCC(Br)C1(Br)CC#N; -26.4
- methylsulfonyl: CC(=O)NC1CCC=C1S(C)(=O)=O; CC(=O)NC1CCC(Br)C1(Br)S(C)(=O)=O; -22.3
- acetyl: CC(=O)NC1CCC=C1C(C)=O; CC(=O)NC1CCC(Br)C1(Br)C(C)=O; -21.8

### Bond dissociation enthalpy

substituent: molecule; product; bond dissociation enthalpy (kcal/mol)
- methoxycarbonyl: COC(=O)c1cccc(NC(=O)CC#N)c1; COC(=O)c1cccc(N[C]=O)c1 + [CH2]C#N; 79.5
- formyl: N#CCC(=O)Nc1cccc(C=O)c1; [CH2]C#N + O=[C]Nc1cccc(C=O)c1; 79.5
- acetamido: CC(=O)Nc1cccc(NC(=O)CC#N)c1; CC(=O)Nc1cccc(N[C]=O)c1 + [CH2]C#N; 79.5
- acetyl: CC(=O)c1cccc(NC(=O)CC#N)c1; CC(=O)c1cccc(N[C]=O)c1 + [CH2]C#N; 79.5
- hydroxymethyl: N#CCC(=O)Nc1cccc(CO)c1; [CH2]C#N + O=[C]Nc1cccc(CO)c1; 79.5
- dimethylamino: CN(C)c1cccc(NC(=O)CC#N)c1; CN(C)c1cccc(N[C]=O)c1 + [CH2]C#N; 79.5
- ethyl: CCc1cccc(NC(=O)CC#N)c1; CCc1cccc(N[C]=O)c1 + [CH2]C#N; 79.6
- amino: N#CCC(=O)Nc1cccc(N)c1; [CH2]C#N + Nc1cccc(N[C]=O)c1; 79.6
- methyl: Cc1cccc(NC(=O)CC#N)c1; Cc1cccc(N[C]=O)c1 + [CH2]C#N; 79.6
- tert-butyl: CC(C)(C)c1cccc(NC(=O)CC#N)c1; CC(C)(C)c1cccc(N[C]=O)c1 + [CH2]C#N; 79.6
- isopropyl: CC(C)c1cccc(NC(=O)CC#N)c1; CC(C)c1cccc(N[C]=O)c1 + [CH2]C#N; 79.6
- H: N#CCC(=O)Nc1ccccc1; [CH2]C#N + O=[C]Nc1ccccc1; 79.7
- cyclopropyl: N#CCC(=O)Nc1cccc(C2CC2)c1; [CH2]C#N + O=[C]Nc1cccc(C2CC2)c1; 79.7
- methoxy: COc1cccc(NC(=O)CC#N)c1; COc1cccc(N[C]=O)c1 + [CH2]C#N; 79.7
- methylthio: CSc1cccc(NC(=O)CC#N)c1; CSc1cccc(N[C]=O)c1 + [CH2]C#N; 79.7
- vinyl: C=Cc1cccc(NC(=O)CC#N)c1; C=Cc1cccc(N[C]=O)c1 + [CH2]C#N; 79.7
- phenyl: N#CCC(=O)Nc1cccc(-c2ccccc2)c1; [CH2]C#N + O=[C]Nc1cccc(-c2ccccc2)c1; 79.7
- chloro: N#CCC(=O)Nc1cccc(Cl)c1; [CH2]C#N + O=[C]Nc1cccc(Cl)c1; 79.7
- acetoxy: CC(=O)Oc1cccc(NC(=O)CC#N)c1; CC(=O)Oc1cccc(N[C]=O)c1 + [CH2]C#N; 79.7
- mercapto: N#CCC(=O)Nc1cccc(S)c1; [CH2]C#N + O=[C]Nc1cccc(S)c1; 79.8

- vinyl: C=CCP; [CH2]C=C + [PH2]; 56.7
- 4-chlorophenyl: PCc1ccc(Cl)cc1; [PH2] + [CH2]c1ccc(Cl)cc1; 58.9
- 4-fluorophenyl: Fc1ccc(CP)cc1; [CH2]c1ccc(F)cc1 + [PH2]; 59.2
- 4-pyridyl: PCc1ccncc1; [PH2] + [CH2]c1ccncc1; 60.2
- amino: NCP; [CH2]N + [PH2]; 62.4
- mercapto: PCS; [PH2] + [CH2]S; 64.2
- formyl: O=CCP; [CH2]C=O + [PH2]; 65.0
- methoxy: COCP; [CH2]OC + [PH2]; 65.5
- acetyl: CC(=O)CP; [CH2]C(C)=O + [PH2]; 65.8
- chloro: PCCl; [PH2] + [CH2]Cl; 67.9
- dihydroxyboryl: OB(O)CP; [CH2]B(O)O + [PH2]; 68.0
- trifluoromethoxy: FC(F)(F)OCP; [CH2]OC(F)(F)F + [PH2]; 69.2
- isopropyl: CC(C)CP; [CH2]C(C)C + [PH2]; 70.3
- cyclobutyl: PCC1CCC1; [PH2] + [CH2]C1CCC1; 70.4
- carboxymethyl: O=C(O)CCP; [CH2]CC(=O)O + [PH2]; 70.6
- allyl: C=CCCP; [CH2]CC=C + [PH2]; 70.9
- benzyl: PCCc1ccccc1; [PH2] + [CH2]Cc1ccccc1; 71.3
- fluoromethyl: FCCP; [CH2]CF + [PH2]; 72.1
- trifluoromethyl: FC(F)(F)CP; [CH2]C(F)(F)F + [PH2]; 73.3
- methylsulfonyl: CS(=O)(=O)CP; [CH2]S(C)(=O)=O + [PH2]; 74.4